**Calculated proton affinities (gas phase, 298.15 K, ±2 kJ/mol)**

Cc1ccc([SiH2]OCC=O)cc1:

| ion formed | atom | proton affinity (kJ/mol) |
| --- | --- | --- |
| Cc1ccc([SiH2][OH+]CC=O)cc1 | O | 838.5 |
| Cc1ccc([SiH2]OCC=[OH+])cc1 | O | 828.9 |

Cc1ccc([SiH2]OC[N+](=O)[O-])cc1:

| ion formed | atom | proton affinity (kJ/mol) |
| --- | --- | --- |
| Cc1ccc([SiH2][OH+]C[N+](=O)[O-])cc1 | O | 779.3 |

ClC[SiH2]OCCc1ccccc1:

| ion formed | atom | proton affinity (kJ/mol) |
| --- | --- | --- |
| ClC[SiH2][OH+]CCc1ccccc1 | O | 834.9 |

Clc1ccc(CO[SiH2]c2ccc(Cl)cc2)cc1:

| ion formed | atom | proton affinity (kJ/mol) |
| --- | --- | --- |
| Clc1ccc(C[OH+][SiH2]c2ccc(Cl)cc2)cc1 | O | 825.8 |

Clc1ccc(CO[SiH2]c2ccccc2)cc1:

| ion formed | atom | proton affinity (kJ/mol) |
| --- | --- | --- |
| Clc1ccc(C[OH+][SiH2]c2ccccc2)cc1 | O | 834.7 |

FC(F)(F)OCO[SiH2]C1CC1:

| ion formed | atom | proton affinity (kJ/mol) |
| --- | --- | --- |
| FC(F)(F)OC[OH+][SiH2]C1CC1 | O | 783.9 |

FC(F)(F)OCO[SiH3]:

| ion formed | atom | proton affinity (kJ/mol) |
| --- | --- | --- |
| FC(F)(F)OC[OH+][SiH3] | O | 749.3 |

FC(F)(F)O[SiH2]OCc1ccc(Cl)cc1:

| ion formed | atom | proton affinity (kJ/mol) |
| --- | --- | --- |
| FC(F)(F)O[SiH2][OH+]Cc1ccc(Cl)cc1 | O | 781.8 |
| FC(F)(F)[OH+][SiH2]OCc1ccc(Cl)cc1 | O | 736.7 |

FC(F)(F)O[SiH2]OCc1ccco1:

| ion formed | atom | proton affinity (kJ/mol) |
| --- | --- | --- |
| FC(F)(F)O[SiH2][OH+]Cc1ccco1 | O | 784.1 |
| FC(F)(F)[OH+][SiH2]OCc1ccco1 | O | 758.6 |

FC(F)CO[SiH2]C1CCC1:

| ion formed | atom | proton affinity (kJ/mol) |
| --- | --- | --- |
| FC(F)C[OH+][SiH2]C1CCC1 | O | 800.4 |

FCCO[SiH2]C(F)F:

| ion formed | atom | proton affinity (kJ/mol) |
| --- | --- | --- |
| FCC[OH+][SiH2]C(F)F | O | 771.0 |

FCCO[SiH3]:

| ion formed | atom | proton affinity (kJ/mol) |
| --- | --- | --- |
| FCC[OH+][SiH3] | O | 785.7 |